**Enthalpies of isomers, calculated (isolated molecules, 298.15 K, from a machine-learned potential, ±0.2 kcal/mol)**

C11H11NO3

isomer: relative enthalpy (kcal/mol)
O=C1OC[C@H]([C@H]2CO2)[C@H]1c1ccncc1: 0.3
O=C1OC[C@H]([C@H]2CO2)[C@@H]1c1ccncc1: 0.7
O=C1OC[C@H]([C@@H]2CO2)[C@H]1c1ccncc1: 0.0
O=C1OC[C@H]([C@@H]2CO2)[C@@H]1c1ccncc1: 0.6

C11H11NO3

CC(=O)C/C=C/c1cccc([N+](=O)[O-])c1: 0.0
CC(=O)C/C=C\c1cccc([N+](=O)[O-])c1: 1.4

C8H16O2S

CC(C)C/C=C/CS(C)(=O)=O: 31.0
C=C(C)CC(OC)(OC)SC: 48.9
CSCOCOCC1CCC1: 55.4
CC(C)C[C@H](CC=O)[S@@](C)=O: 36.9
CSCC(=O)OCC(C)(C)C: 7.4
CC[C@H](CCOC(C)=O)SC: 9.4
CSCOC(=O)CC(C)(C)C: 7.9
CC(C)(C)/C=C/CS(C)(=O)=O: 29.2
CC(C)(C)COC(=S)CCO: 23.2
C[C@H](CCS(C)(=O)=O)C1CC1: 39.5
CS[C@H](CC(C)(C)C)C(=O)O: 0.0
COC(=O)CCCCCSC: 13.5